## Electron affinities of radicals, calculated (gas phase, 298.15 K, ±0.4 kcal/mol)

radical: anion | electron affinity (kcal/mol)
CSCO[CH]C=O: CSCO[CH-]C=O | 39.8